Enthalpies of isomers of C14H22F3NO5S, computed (gas phase, 298.15 K, ±0.3 kcal/mol)

isomer	relative enthalpy (kcal/mol)
C[C@H](C#CCCO)O[C@@H]1CN[C@](C)(OCC(F)(F)F)[C@H]1S(C)(=O)=O	6.1
C[C@H](C#CCCO)O[C@H]1CN[C@@](C)(OCC(F)(F)F)[C@H]1S(C)(=O)=O	1.5
C[C@H](C#CCCO)O[C@H]1CN[C@@](C)(OCC(F)(F)F)[C@@H]1S(C)(=O)=O	1.2
C[C@H](C#CCCO)O[C@H]1CN[C@](C)(OCC(F)(F)F)[C@@H]1S(C)(=O)=O	0.0